Geometry, calculated (gas phase, Å, at the energy minimum)

33
C11H15N5O2
C -0.8155 0.3934 2.3614
H -0.1089 2.0278 0.4588
C -0.1355 -1.7310 -3.5841
C -1.9503 -0.5769 1.9871
H 0.8588 -0.4005 3.5111
N 1.0924 1.6247 2.7911
H -2.9519 -0.3361 2.3312
H 1.8754 1.8558 3.3865
H -1.2616 1.3854 2.2785
H 2.1394 2.3039 1.1348
N 0.2649 -0.3232 -1.8962
C -0.2806 0.7840 -4.0411
C 0.2931 0.5281 3.3760
N 0.7864 -1.9266 -0.1152
H -0.2547 2.6471 -3.9652
N 0.4992 1.2126 0.4384
C 0.4269 -1.5875 -1.4096
H -0.3861 -2.0873 -4.5674
H 0.4520 0.5180 -1.3505
C -0.0660 -0.3959 -3.2207
C -0.2750 0.0953 0.9719
H -1.7246 -1.6271 2.1803
O -0.0892 1.9310 -3.3406
C 0.5439 -1.1971 0.9075
C 0.1937 -2.4850 -2.4464
H 2.2456 0.5510 1.3296
H 0.8944 -1.6077 1.8496
H -1.7770 -0.9019 -0.1305
N -1.6713 -0.1677 0.5620
H 0.2572 -3.5546 -2.3539
H -0.0602 0.8508 4.3540
O -0.5935 0.7805 -5.2058
C 1.5787 1.4166 1.4175
SMILES: O=C(O)c1ccc(/N=C\[C@]23NCNC[C@@H]2CN3)[nH]1

28
C12H8F2N2O4
C 0.8834 0.6489 -0.2492
C 3.1404 1.2208 0.2270
C -3.2763 -2.9223 0.6667
F 0.0293 -2.8373 1.3374
H 4.0953 1.0659 0.7052
C 4.0928 3.2777 -0.8456
N -4.2233 -1.9423 0.8098
C -2.0725 -2.3126 0.4356
F -1.0167 -4.3691 0.1839
H -0.1264 1.9988 -1.5929
C 0.7901 1.7662 -1.0729
N 1.8228 2.5867 -1.2451
H -0.2258 -2.7335 -0.6252
H -5.1969 -2.1083 0.9839
H 2.8527 4.1481 -1.9228
O -0.1505 -0.2560 -0.1128
H 2.1268 -0.5108 1.0440
H -4.2193 0.1952 0.7543
C -2.3124 -0.9023 0.4391
C 2.9649 2.3156 -0.6068
H -3.5218 -3.9654 0.7387
C -1.3908 0.2104 0.2432
O 3.7806 4.2850 -1.6637
O 5.1772 3.1507 -0.3459
C -0.7824 -3.0313 0.2590
C 2.0667 0.3630 0.4114
O -1.6517 1.3753 0.3654
C -3.6565 -0.7172 0.6785
SMILES: O=C(O)c1ccc(OC(=O)c2c[nH]cc2C(F)F)cn1